Bond dissociation enthalpies, calculated (gas phase, 298.15 K, some bonds left out, ±0.03 eV)

O=C(NC(=O)c1nnon1)OC(O)F

bond: radicals formed; bond dissociation enthalpy (eV)
C-N: O=[C]OC(O)F + [NH]C(=O)c1nnon1; 4.549
C-N: [NH]C(=O)OC(O)F + O=[C]c1nnon1; 4.351
C-C: O=[C]NC(=O)OC(O)F + [c]1nnon1; 4.524
C-O: O=[C]NC(=O)c1nnon1 + [O]C(O)F; 4.422
C-O: [O]C(=O)NC(=O)c1nnon1 + O[CH]F; 4.231
C-O: O=C(NC(=O)c1nnon1)O[CH]F + [OH]; 4.781
C-F: O=C(NC(=O)c1nnon1)O[CH]O + [F]; 5.228
N-H: O=C([N]C(=O)c1nnon1)OC(O)F + [H]; 5.116
C-H: O=C(NC(=O)c1nnon1)O[C](O)F + [H]; 4.418
O-H: [O]C(F)OC(=O)NC(=O)c1nnon1 + [H]; 4.956

O=C(NC(F)F)c1cocn1

C-N: O=[C]c1cocn1 + [NH]C(F)F; 4.489
C-N: [NH]C(=O)c1cocn1 + F[CH]F; 4.680
C-F: O=C(N[CH]F)c1cocn1 + [F]; 5.183
C-C: O=[C]NC(F)F + [c]1cocn1; 4.847
N-H: O=C([N]C(F)F)c1cocn1 + [H]; 5.085
C-H: O=C(N[C](F)F)c1cocn1 + [H]; 4.535
C-H: O=C(NC(F)F)c1[c]ocn1 + [H]; 5.347
C-H: O=C(NC(F)F)c1co[c]n1 + [H]; 5.204

O=C(NC(NO)c1nnon1)Oc1nnon1

C-N: O=[C]Oc1nnon1 + [NH]C(NO)c1nnon1; 4.585
C-N: [NH]C(=O)Oc1nnon1 + ON[CH]c1nnon1; 3.606
C-N: O=C(N[CH]c1nnon1)Oc1nnon1 + [NH]O; 2.409
N-O: [NH]C(NC(=O)Oc1nnon1)c1nnon1 + [OH]; 2.859
C-C: O=C(N[CH]NO)Oc1nnon1 + [c]1nnon1; 4.594
C-O: [O]C(=O)NC(NO)c1nnon1 + [c]1nnon1; 4.663
N-H: O=C([N]C(NO)c1nnon1)Oc1nnon1 + [H]; 4.945
C-H: O=C(N[C](NO)c1nnon1)Oc1nnon1 + [H]; 3.753
N-H: O=C(NC([N]O)c1nnon1)Oc1nnon1 + [H]; 3.710
O-H: [O]NC(NC(=O)Oc1nnon1)c1nnon1 + [H]; 3.427

O=C(NC1(C=NO)CCCCCC1)OB(O)c1ccon1

C-N: O=[C]OB(O)c1ccon1 + [NH]C1(C=NO)CCCCCC1; 4.631
C-N: [NH]C(=O)OB(O)c1ccon1 + ON=C[C]1CCCCCC1; 3.551
C-C: O=C(N[C]1CCCCCC1)OB(O)c1ccon1 + [CH]=NO; 3.812
N-O: [N]=CC1(NC(=O)OB(O)c2ccon2)CCCCCC1 + [OH]; 2.644
C-O: O=[C]NC1(C=NO)CCCCCC1 + [O]B(O)c1ccon1; 4.576
B-O: [O]C(=O)NC1(C=NO)CCCCCC1 + O[B]c1ccon1; 6.125
B-O: O=C(NC1(C=NO)CCCCCC1)O[B]c1ccon1 + [OH]; 6.811
C-B: O=C(NC1(C=NO)CCCCCC1)O[B]O + [c]1ccon1; 5.500
N-H: O=C([N]C1(C=NO)CCCCCC1)OB(O)c1ccon1 + [H]; 4.901
C-H: O=C(NC1([C]=NO)CCCCCC1)OB(O)c1ccon1 + [H]; 4.583
O-H: [O]N=CC1(NC(=O)OB(O)c2ccon2)CCCCCC1 + [H]; 3.649
C-H: O=C(NC1(C=NO)[CH]CCCCC1)OB(O)c1ccon1 + [H]; 4.230
C-H: O=C(NC1(C=NO)C[CH]CCCC1)OB(O)c1ccon1 + [H]; 4.233
C-H: O=C(NC1(C=NO)CC[CH]CCC1)OB(O)c1ccon1 + [H]; 4.252
O-H: [O]B(OC(=O)NC1(C=NO)CCCCCC1)c1ccon1 + [H]; 5.178
C-H: O=C(NC1(C=NO)CCCCCC1)OB(O)c1[c]con1 + [H]; 5.282
C-H: O=C(NC1(C=NO)CCCCCC1)OB(O)c1c[c]on1 + [H]; 5.145

O=C(NC1(F)CCOC1Sc1ccccn1)N1CCCNC1

C-N: O=[C]N1CCCNC1 + [NH]C1(F)CCOC1Sc1ccccn1; 4.048
C-N: [NH]C(=O)N1CCCNC1 + F[C]1CCOC1Sc1ccccn1; 4.174
C-F: O=C(N[C]1CCOC1Sc1ccccn1)N1CCCNC1 + [F]; 4.692
C-S: O=C(NC1(F)[CH]OCC1)N1CCCNC1 + [S]c1ccccn1; 2.984
C-S: O=C(NC1(F)CCOC1[S])N1CCCNC1 + [c]1ccccn1; 3.702
C-N: O=[C]NC1(F)CCOC1Sc1ccccn1 + C1C[N]CNC1; 3.872
N-H: O=C([N]C1(F)CCOC1Sc1ccccn1)N1CCCNC1 + [H]; 4.506
C-H: O=C(NC1(F)[CH]COC1Sc1ccccn1)N1CCCNC1 + [H]; 4.325
C-H: O=C(NC1(F)C[CH]OC1Sc1ccccn1)N1CCCNC1 + [H]; 4.151
C-H: O=C(NC1(F)CCO[C]1Sc1ccccn1)N1CCCNC1 + [H]; 3.942
C-H: O=C(NC1(F)CCOC1Sc1[c]cccn1)N1CCCNC1 + [H]; 4.945
C-H: O=C(NC1(F)CCOC1Sc1c[c]ccn1)N1CCCNC1 + [H]; 4.875
C-H: O=C(NC1(F)CCOC1Sc1cc[c]cn1)N1CCCNC1 + [H]; 4.963
C-H: O=C(NC1(F)CCOC1Sc1ccc[c]n1)N1CCCNC1 + [H]; 4.664
C-H: O=C(NC1(F)CCOC1Sc1ccccn1)N1[CH]CCNC1 + [H]; 3.924
C-H: O=C(NC1(F)CCOC1Sc1ccccn1)N1C[CH]CNC1 + [H]; 4.355
C-H: O=C(NC1(F)CCOC1Sc1ccccn1)N1CC[CH]NC1 + [H]; 4.015
N-H: O=C(NC1(F)CCOC1Sc1ccccn1)N1CCC[N]C1 + [H]; 4.128
C-H: O=C(NC1(F)CCOC1Sc1ccccn1)N1[CH]NCCC1 + [H]; 3.831

O=C(NC1(O)CC(OC(F)(F)F)C1)C1CCOCO1

C-N: O=[C]C1CCOCO1 + [NH]C1(O)CC(OC(F)(F)F)C1; 4.381
C-N: [NH]C(=O)C1CCOCO1 + O[C]1CC(OC(F)(F)F)C1; 4.536
C-O: O=C(N[C]1CC(OC(F)(F)F)C1)C1CCOCO1 + [OH]; 4.247
C-O: O=C(NC1(O)C[CH]C1)C1CCOCO1 + [O]C(F)(F)F; 4.407
C-O: [O]C1CC(O)(NC(=O)C2CCOCO2)C1 + F[C](F)F; 4.484
C-F: O=C(NC1(O)CC(O[C](F)F)C1)C1CCOCO1 + [F]; 5.554
C-C: O=[C]NC1(O)CC(OC(F)(F)F)C1 + [CH]1CCOCO1; 3.853
N-H: O=C([N]C1(O)CC(OC(F)(F)F)C1)C1CCOCO1 + [H]; 4.823
O-H: [O]C1(NC(=O)C2CCOCO2)CC(OC(F)(F)F)C1 + [H]; 4.530
C-H: O=C(NC1(O)[CH]C(OC(F)(F)F)C1)C1CCOCO1 + [H]; 4.501
C-H: O=C(NC1(O)C[C](OC(F)(F)F)C1)C1CCOCO1 + [H]; 4.340
C-H: O=C(NC1(O)CC(OC(F)(F)F)C1)C1[CH]COCO1 + [H]; 4.421
C-H: O=C(NC1(O)CC(OC(F)(F)F)C1)C1C[CH]OCO1 + [H]; 4.209
C-H: O=C(NC1(O)CC(OC(F)(F)F)C1)C1CCO[CH]O1 + [H]; 4.192

O=C(NC12CCCC1CC2)c1cccc2ccccc12

C-N: O=[C]c1cccc2ccccc12 + [NH]C12CCCC1CC2; 4.088
C-N: [NH]C(=O)c1cccc2ccccc12 + C1C[C]2CCC2C1; 4.402
C-C: O=[C]NC12CCCC1CC2 + [c]1cccc2ccccc12; 4.329
N-H: O=C([N]C12CCCC1CC2)c1cccc2ccccc12 + [H]; 4.535
C-H: O=C(NC12[CH]CCC1CC2)c1cccc2ccccc12 + [H]; 4.272
C-H: O=C(NC12C[CH]CC1CC2)c1cccc2ccccc12 + [H]; 4.278
C-H: O=C(NC12CC[CH]C1CC2)c1cccc2ccccc12 + [H]; 4.274
C-H: O=C(NC12CCC[C]1CC2)c1cccc2ccccc12 + [H]; 4.474
C-H: O=C(NC12C[CH]C1CCC2)c1cccc2ccccc12 + [H]; 4.309
C-H: O=C(NC12[CH]CC1CCC2)c1cccc2ccccc12 + [H]; 4.327
C-H: O=C(NC12CCCC1CC2)c1[c]ccc2ccccc12 + [H]; 4.832
C-H: O=C(NC12CCCC1CC2)c1c[c]cc2ccccc12 + [H]; 4.894
C-H: O=C(NC12CCCC1CC2)c1cc[c]c2ccccc12 + [H]; 4.901
C-H: O=C(NC12CCCC1CC2)c1cccc2[c]cccc12 + [H]; 4.900
C-H: O=C(NC12CCCC1CC2)c1cccc2c[c]ccc12 + [H]; 4.887
C-H: O=C(NC12CCCC1CC2)c1cccc2cc[c]cc12 + [H]; 4.883
C-H: O=C(NC12CCCC1CC2)c1cccc2ccc[c]c12 + [H]; 4.814

O=C(NC12CCCCC1CNCC2)c1ccncn1

C-N: O=[C]c1ccncn1 + [NH]C12CCCCC1CNCC2; 4.537
C-N: [NH]C(=O)c1ccncn1 + C1CCC2CNCC[C]2C1; 4.373
C-C: O=[C]NC12CCCCC1CNCC2 + [c]1ccncn1; 4.299
N-H: O=C([N]C12CCCCC1CNCC2)c1ccncn1 + [H]; 4.838
C-H: O=C(NC12[CH]CCCC1CNCC2)c1ccncn1 + [H]; 4.359
C-H: O=C(NC12C[CH]CCC1CNCC2)c1ccncn1 + [H]; 4.295
C-H: O=C(NC12CC[CH]CC1CNCC2)c1ccncn1 + [H]; 4.286
C-H: O=C(NC12CCC[CH]C1CNCC2)c1ccncn1 + [H]; 4.270
C-H: O=C(NC12CCCC[C]1CNCC2)c1ccncn1 + [H]; 4.309
C-H: O=C(NC12CCCCC1[CH]NCC2)c1ccncn1 + [H]; 3.919
N-H: O=C(NC12CCCCC1C[N]CC2)c1ccncn1 + [H]; 4.124
C-H: O=C(NC12C[CH]NCC1CCCC2)c1ccncn1 + [H]; 4.085
C-H: O=C(NC12[CH]CNCC1CCCC2)c1ccncn1 + [H]; 4.407
C-H: O=C(NC12CCCCC1CNCC2)c1[c]cncn1 + [H]; 5.056
C-H: O=C(NC12CCCCC1CNCC2)c1c[c]ncn1 + [H]; 4.651
C-H: O=C(NC12CCCCC1CNCC2)c1ccn[c]n1 + [H]; 4.731